A relaxed molecule: calculated positions (Å); atoms in the order of the SMILES, hydrogens last

## Nc1ccc([C@@H](N)Cc2cccs2)cc1

Angles: N1–C2–C3 121°, N1–C2–C15 121°, C3–C2–C15 119°, C2–C3–C4 120°, C3–C4–C5 121°, C4–C5–C6 121°, C4–C5–C14 118°, C6–C5–C14 121°, C5–C6–N7 110°, C5–C6–C8 110°, N7–C6–C8 108°, C6–C8–C9 113°, C8–C9–C10 128°, C8–C9–S13 121°, C10–C9–S13 110°, C9–C10–C11 113°, C10–C11–C12 112°, C11–C12–S13 111°, C9–S13–C12 93°, C5–C14–C15 121°, C2–C15–C14 121°

C6 [C@@H]: H20, N7, C8 clockwise seen from C5

Positions:
N1 -4.717 -0.721 -2.141
C2 -3.384 -0.564 -1.749
C3 -2.540 -1.668 -1.634
C4 -1.235 -1.508 -1.183
C5 -0.737 -0.256 -0.835
C6 0.658 -0.108 -0.285
N7 1.301 1.081 -0.840
C8 0.616 0.033 1.244
C9 1.977 0.136 1.855
C10 2.639 1.261 2.267
C11 3.952 0.996 2.746
C12 4.270 -0.330 2.687
S13 2.974 -1.255 2.052
C14 -1.585 0.845 -0.957
C15 -2.889 0.696 -1.406
H16 -4.884 -1.533 -2.713
H17 -5.122 0.101 -2.557
H18 -2.906 -2.651 -1.898
H19 -0.592 -2.377 -1.106
H20 1.208 -1.031 -0.515
H21 2.238 1.170 -0.466
H22 1.380 0.993 -1.844
H23 0.072 -0.818 1.655
H24 0.054 0.936 1.486
H25 2.192 2.243 2.227
H26 4.626 1.752 3.121
H27 5.184 -0.812 2.989
H28 -1.210 1.828 -0.707
H29 -3.533 1.562 -1.490